# Bond dissociation enthalpies, computed (isolated molecules, 298.15 K, ±2 kJ/mol)

## C=Cc1cccc(CCNC(C)=O)c1

{"bond": "C-C", "radicals_formed": "[CH]=C (vinyl radical) + CC(=O)NCCc1c[c]ccc1", "bond_dissociation_enthalpy_kj_per_mol": 486}
{"bond": "C-C", "radicals_formed": "C=Cc1c[c]ccc1 + [CH2]CNC(C)=O", "bond_dissociation_enthalpy_kj_per_mol": 440}
{"bond": "C-C", "radicals_formed": "[CH2]c1cccc(C=C)c1 + [CH2]NC(C)=O", "bond_dissociation_enthalpy_kj_per_mol": 305}
{"bond": "C-N", "radicals_formed": "[CH2]Cc1cccc(C=C)c1 + CC([NH])=O", "bond_dissociation_enthalpy_kj_per_mol": 409}
{"bond": "C-N", "radicals_formed": "C=Cc1cccc(CC[NH])c1 + C[C]=O (acetyl radical)", "bond_dissociation_enthalpy_kj_per_mol": 409}
{"bond": "C-C", "radicals_formed": "C=Cc1cccc(CCN[C]=O)c1 + [CH3] (methyl radical)", "bond_dissociation_enthalpy_kj_per_mol": 371}
{"bond": "C-H", "radicals_formed": "[CH]=Cc1cccc(CCNC(C)=O)c1 + [H] (hydrogen atom)", "bond_dissociation_enthalpy_kj_per_mol": 465}
{"bond": "C-H", "radicals_formed": "C=[C]c1cccc(CCNC(C)=O)c1 + [H] (hydrogen atom)", "bond_dissociation_enthalpy_kj_per_mol": 433}
{"bond": "C-H", "radicals_formed": "C=Cc1[c]ccc(CCNC(C)=O)c1 + [H] (hydrogen atom)", "bond_dissociation_enthalpy_kj_per_mol": 473}
{"bond": "C-H", "radicals_formed": "C=Cc1c[c]cc(CCNC(C)=O)c1 + [H] (hydrogen atom)", "bond_dissociation_enthalpy_kj_per_mol": 471}
{"bond": "C-H", "radicals_formed": "C=Cc1cc[c]c(CCNC(C)=O)c1 + [H] (hydrogen atom)", "bond_dissociation_enthalpy_kj_per_mol": 472}
{"bond": "C-H", "radicals_formed": "C=Cc1cccc([CH]CNC(C)=O)c1 + [H] (hydrogen atom)", "bond_dissociation_enthalpy_kj_per_mol": 374}
{"bond": "C-H", "radicals_formed": "C=Cc1cccc(C[CH]NC(C)=O)c1 + [H] (hydrogen atom)", "bond_dissociation_enthalpy_kj_per_mol": 392}
{"bond": "N-H", "radicals_formed": "C=Cc1cccc(CC[N]C(C)=O)c1 + [H] (hydrogen atom)", "bond_dissociation_enthalpy_kj_per_mol": 453}
{"bond": "C-H", "radicals_formed": "[CH2]C(=O)NCCc1cccc(C=C)c1 + [H] (hydrogen atom)", "bond_dissociation_enthalpy_kj_per_mol": 412}
{"bond": "C-H", "radicals_formed": "C=Cc1[c]c(CCNC(C)=O)ccc1 + [H] (hydrogen atom)", "bond_dissociation_enthalpy_kj_per_mol": 469}

## C=Cc1cccc(CCS(C)(=O)=O)c1

{"bond": "C-C", "radicals_formed": "[CH]=C (vinyl radical) + CS(=O)(=O)CCc1c[c]ccc1", "bond_dissociation_enthalpy_kj_per_mol": 487}
{"bond": "C-C", "radicals_formed": "C=Cc1c[c]ccc1 + [CH2]CS(C)(=O)=O", "bond_dissociation_enthalpy_kj_per_mol": 432}
{"bond": "C-C", "radicals_formed": "[CH2]c1cccc(C=C)c1 + [CH2]S(C)(=O)=O", "bond_dissociation_enthalpy_kj_per_mol": 343}
{"bond": "C-S", "radicals_formed": "[CH2]Cc1cccc(C=C)c1 + C[S](=O)=O", "bond_dissociation_enthalpy_kj_per_mol": 310}
{"bond": "C-S", "radicals_formed": "C=Cc1cccc(CC[S](=O)=O)c1 + [CH3] (methyl radical)", "bond_dissociation_enthalpy_kj_per_mol": 302}
{"bond": "C-H", "radicals_formed": "[CH]=Cc1cccc(CCS(C)(=O)=O)c1 + [H] (hydrogen atom)", "bond_dissociation_enthalpy_kj_per_mol": 465}
{"bond": "C-H", "radicals_formed": "C=[C]c1cccc(CCS(C)(=O)=O)c1 + [H] (hydrogen atom)", "bond_dissociation_enthalpy_kj_per_mol": 434}
{"bond": "C-H", "radicals_formed": "C=Cc1[c]ccc(CCS(C)(=O)=O)c1 + [H] (hydrogen atom)", "bond_dissociation_enthalpy_kj_per_mol": 472}
{"bond": "C-H", "radicals_formed": "C=Cc1c[c]cc(CCS(C)(=O)=O)c1 + [H] (hydrogen atom)", "bond_dissociation_enthalpy_kj_per_mol": 472}
{"bond": "C-H", "radicals_formed": "C=Cc1cc[c]c(CCS(C)(=O)=O)c1 + [H] (hydrogen atom)", "bond_dissociation_enthalpy_kj_per_mol": 472}
{"bond": "C-H", "radicals_formed": "C=Cc1cccc([CH]CS(C)(=O)=O)c1 + [H] (hydrogen atom)", "bond_dissociation_enthalpy_kj_per_mol": 368}
{"bond": "C-H", "radicals_formed": "C=Cc1cccc(C[CH]S(C)(=O)=O)c1 + [H] (hydrogen atom)", "bond_dissociation_enthalpy_kj_per_mol": 419}
{"bond": "C-H", "radicals_formed": "[CH2]S(=O)(=O)CCc1cccc(C=C)c1 + [H] (hydrogen atom)", "bond_dissociation_enthalpy_kj_per_mol": 437}
{"bond": "C-H", "radicals_formed": "C=Cc1[c]c(CCS(C)(=O)=O)ccc1 + [H] (hydrogen atom)", "bond_dissociation_enthalpy_kj_per_mol": 473}

## C=Cc1cccc(CCS)c1

{"bond": "C-C", "radicals_formed": "[CH]=C (vinyl radical) + SCCc1c[c]ccc1", "bond_dissociation_enthalpy_kj_per_mol": 485}
{"bond": "C-C", "radicals_formed": "C=Cc1c[c]ccc1 + [CH2]CS", "bond_dissociation_enthalpy_kj_per_mol": 430}
{"bond": "C-C", "radicals_formed": "[CH2]c1cccc(C=C)c1 + [CH2]S", "bond_dissociation_enthalpy_kj_per_mol": 302}
{"bond": "C-S", "radicals_formed": "[CH2]Cc1cccc(C=C)c1 + [SH] (sulfanyl radical)", "bond_dissociation_enthalpy_kj_per_mol": 318}
{"bond": "C-H", "radicals_formed": "[CH]=Cc1cccc(CCS)c1 + [H] (hydrogen atom)", "bond_dissociation_enthalpy_kj_per_mol": 465}
{"bond": "C-H", "radicals_formed": "C=[C]c1cccc(CCS)c1 + [H] (hydrogen atom)", "bond_dissociation_enthalpy_kj_per_mol": 432}
{"bond": "C-H", "radicals_formed": "C=Cc1[c]ccc(CCS)c1 + [H] (hydrogen atom)", "bond_dissociation_enthalpy_kj_per_mol": 471}
{"bond": "C-H", "radicals_formed": "C=Cc1c[c]cc(CCS)c1 + [H] (hydrogen atom)", "bond_dissociation_enthalpy_kj_per_mol": 471}
{"bond": "C-H", "radicals_formed": "C=Cc1cc[c]c(CCS)c1 + [H] (hydrogen atom)", "bond_dissociation_enthalpy_kj_per_mol": 472}
{"bond": "C-H", "radicals_formed": "C=Cc1cccc([CH]CS)c1 + [H] (hydrogen atom)", "bond_dissociation_enthalpy_kj_per_mol": 369}
{"bond": "C-H", "radicals_formed": "C=Cc1cccc(C[CH]S)c1 + [H] (hydrogen atom)", "bond_dissociation_enthalpy_kj_per_mol": 394}
{"bond": "S-H", "radicals_formed": "C=Cc1cccc(CC[S])c1 + [H] (hydrogen atom)", "bond_dissociation_enthalpy_kj_per_mol": 368}
{"bond": "C-H", "radicals_formed": "C=Cc1[c]c(CCS)ccc1 + [H] (hydrogen atom)", "bond_dissociation_enthalpy_kj_per_mol": 470}

## C=Cc1cccc(CCSC)c1

{"bond": "C-C", "radicals_formed": "[CH]=C (vinyl radical) + CSCCc1c[c]ccc1", "bond_dissociation_enthalpy_kj_per_mol": 485}
{"bond": "C-C", "radicals_formed": "C=Cc1c[c]ccc1 + [CH2]CSC", "bond_dissociation_enthalpy_kj_per_mol": 429}
{"bond": "C-C", "radicals_formed": "[CH2]c1cccc(C=C)c1 + [CH2]SC", "bond_dissociation_enthalpy_kj_per_mol": 294}
{"bond": "C-S", "radicals_formed": "[CH2]Cc1cccc(C=C)c1 + C[S]", "bond_dissociation_enthalpy_kj_per_mol": 309}
{"bond": "C-S", "radicals_formed": "C=Cc1cccc(CC[S])c1 + [CH3] (methyl radical)", "bond_dissociation_enthalpy_kj_per_mol": 309}
{"bond": "C-H", "radicals_formed": "[CH]=Cc1cccc(CCSC)c1 + [H] (hydrogen atom)", "bond_dissociation_enthalpy_kj_per_mol": 465}
{"bond": "C-H", "radicals_formed": "C=[C]c1cccc(CCSC)c1 + [H] (hydrogen atom)", "bond_dissociation_enthalpy_kj_per_mol": 434}
{"bond": "C-H", "radicals_formed": "C=Cc1[c]ccc(CCSC)c1 + [H] (hydrogen atom)", "bond_dissociation_enthalpy_kj_per_mol": 471}
{"bond": "C-H", "radicals_formed": "C=Cc1c[c]cc(CCSC)c1 + [H] (hydrogen atom)", "bond_dissociation_enthalpy_kj_per_mol": 471}
{"bond": "C-H", "radicals_formed": "C=Cc1cc[c]c(CCSC)c1 + [H] (hydrogen atom)", "bond_dissociation_enthalpy_kj_per_mol": 472}
{"bond": "C-H", "radicals_formed": "C=Cc1cccc([CH]CSC)c1 + [H] (hydrogen atom)", "bond_dissociation_enthalpy_kj_per_mol": 365}
{"bond": "C-H", "radicals_formed": "C=Cc1cccc(C[CH]SC)c1 + [H] (hydrogen atom)", "bond_dissociation_enthalpy_kj_per_mol": 391}
{"bond": "C-H", "radicals_formed": "[CH2]SCCc1cccc(C=C)c1 + [H] (hydrogen atom)", "bond_dissociation_enthalpy_kj_per_mol": 392}
{"bond": "C-H", "radicals_formed": "C=Cc1[c]c(CCSC)ccc1 + [H] (hydrogen atom)", "bond_dissociation_enthalpy_kj_per_mol": 469}

## C=Cc1cccc(CC[N+](=O)[O-])c1

{"bond": "C-C", "radicals_formed": "[CH]=C (vinyl radical) + O=[N+]([O-])CCc1c[c]ccc1", "bond_dissociation_enthalpy_kj_per_mol": 486}
{"bond": "C-C", "radicals_formed": "C=Cc1c[c]ccc1 + [CH2]C[N+](=O)[O-]", "bond_dissociation_enthalpy_kj_per_mol": 437}
{"bond": "C-C", "radicals_formed": "[CH2]c1cccc(C=C)c1 + [CH2][N+](=O)[O-]", "bond_dissociation_enthalpy_kj_per_mol": 330}
{"bond": "C-H", "radicals_formed": "[CH]=Cc1cccc(CC[N+](=O)[O-])c1 + [H] (hydrogen atom)", "bond_dissociation_enthalpy_kj_per_mol": 466}
{"bond": "C-H", "radicals_formed": "C=[C]c1cccc(CC[N+](=O)[O-])c1 + [H] (hydrogen atom)", "bond_dissociation_enthalpy_kj_per_mol": 433}
{"bond": "C-H", "radicals_formed": "C=Cc1[c]ccc(CC[N+](=O)[O-])c1 + [H] (hydrogen atom)", "bond_dissociation_enthalpy_kj_per_mol": 472}
{"bond": "C-H", "radicals_formed": "C=Cc1c[c]cc(CC[N+](=O)[O-])c1 + [H] (hydrogen atom)", "bond_dissociation_enthalpy_kj_per_mol": 472}
{"bond": "C-H", "radicals_formed": "C=Cc1cc[c]c(CC[N+](=O)[O-])c1 + [H] (hydrogen atom)", "bond_dissociation_enthalpy_kj_per_mol": 472}
{"bond": "C-H", "radicals_formed": "C=Cc1cccc([CH]C[N+](=O)[O-])c1 + [H] (hydrogen atom)", "bond_dissociation_enthalpy_kj_per_mol": 375}
{"bond": "C-H", "radicals_formed": "C=Cc1cccc(C[CH][N+](=O)[O-])c1 + [H] (hydrogen atom)", "bond_dissociation_enthalpy_kj_per_mol": 406}
{"bond": "C-H", "radicals_formed": "C=Cc1[c]c(CC[N+](=O)[O-])ccc1 + [H] (hydrogen atom)", "bond_dissociation_enthalpy_kj_per_mol": 472}
{"bond": "C-N", "radicals_formed": "[CH2]Cc1cccc(C=C)c1 + O=[N+][O-]", "bond_dissociation_enthalpy_kj_per_mol": 262}

## CC(=O)CCc1cccc(Br)c1

{"bond": "C-C", "radicals_formed": "[CH3] (methyl radical) + O=[C]CCc1cccc(Br)c1", "bond_dissociation_enthalpy_kj_per_mol": 356}
{"bond": "C-C", "radicals_formed": "C[C]=O (acetyl radical) + [CH2]Cc1cccc(Br)c1", "bond_dissociation_enthalpy_kj_per_mol": 354}
{"bond": "C-C", "radicals_formed": "[CH2]C(C)=O + [CH2]c1cccc(Br)c1", "bond_dissociation_enthalpy_kj_per_mol": 305}
{"bond": "C-C", "radicals_formed": "[CH2]CC(C)=O + Brc1c[c]ccc1", "bond_dissociation_enthalpy_kj_per_mol": 433}
{"bond": "C-Br", "radicals_formed": "CC(=O)CCc1c[c]ccc1 + [Br] (bromine atom)", "bond_dissociation_enthalpy_kj_per_mol": 344}
{"bond": "C-H", "radicals_formed": "[CH2]C(=O)CCc1cccc(Br)c1 + [H] (hydrogen atom)", "bond_dissociation_enthalpy_kj_per_mol": 405}
{"bond": "C-H", "radicals_formed": "CC(=O)[CH]Cc1cccc(Br)c1 + [H] (hydrogen atom)", "bond_dissociation_enthalpy_kj_per_mol": 386}
{"bond": "C-H", "radicals_formed": "CC(=O)C[CH]c1cccc(Br)c1 + [H] (hydrogen atom)", "bond_dissociation_enthalpy_kj_per_mol": 371}
{"bond": "C-H", "radicals_formed": "CC(=O)CCc1[c]ccc(Br)c1 + [H] (hydrogen atom)", "bond_dissociation_enthalpy_kj_per_mol": 473}
{"bond": "C-H", "radicals_formed": "CC(=O)CCc1c[c]cc(Br)c1 + [H] (hydrogen atom)", "bond_dissociation_enthalpy_kj_per_mol": 471}
{"bond": "C-H", "radicals_formed": "CC(=O)CCc1cc[c]c(Br)c1 + [H] (hydrogen atom)", "bond_dissociation_enthalpy_kj_per_mol": 478}
{"bond": "C-H", "radicals_formed": "CC(=O)CCc1[c]c(Br)ccc1 + [H] (hydrogen atom)", "bond_dissociation_enthalpy_kj_per_mol": 475}

## CC(=O)CCc1cccc(C(C)(C)C)c1

{"bond": "C-C", "radicals_formed": "[CH3] (methyl radical) + CC(C)(C)c1cccc(CC[C]=O)c1", "bond_dissociation_enthalpy_kj_per_mol": 355}
{"bond": "C-C", "radicals_formed": "C[C]=O (acetyl radical) + [CH2]Cc1cccc(C(C)(C)C)c1", "bond_dissociation_enthalpy_kj_per_mol": 355}
{"bond": "C-C", "radicals_formed": "[CH2]C(C)=O + [CH2]c1cccc(C(C)(C)C)c1", "bond_dissociation_enthalpy_kj_per_mol": 304}
{"bond": "C-C", "radicals_formed": "[CH2]CC(C)=O + CC(C)(C)c1c[c]ccc1", "bond_dissociation_enthalpy_kj_per_mol": 432}
{"bond": "C-C", "radicals_formed": "CC(=O)CCc1c[c]ccc1 + C[C](C)C (tert-butyl radical)", "bond_dissociation_enthalpy_kj_per_mol": 412}
{"bond": "C-C", "radicals_formed": "C[C](C)c1cccc(CCC(C)=O)c1 + [CH3] (methyl radical)", "bond_dissociation_enthalpy_kj_per_mol": 319}
{"bond": "C-H", "radicals_formed": "[CH2]C(=O)CCc1cccc(C(C)(C)C)c1 + [H] (hydrogen atom)", "bond_dissociation_enthalpy_kj_per_mol": 403}
{"bond": "C-H", "radicals_formed": "CC(=O)[CH]Cc1cccc(C(C)(C)C)c1 + [H] (hydrogen atom)", "bond_dissociation_enthalpy_kj_per_mol": 385}
{"bond": "C-H", "radicals_formed": "CC(=O)C[CH]c1cccc(C(C)(C)C)c1 + [H] (hydrogen atom)", "bond_dissociation_enthalpy_kj_per_mol": 369}
{"bond": "C-H", "radicals_formed": "CC(=O)CCc1[c]ccc(C(C)(C)C)c1 + [H] (hydrogen atom)", "bond_dissociation_enthalpy_kj_per_mol": 470}
{"bond": "C-H", "radicals_formed": "CC(=O)CCc1c[c]cc(C(C)(C)C)c1 + [H] (hydrogen atom)", "bond_dissociation_enthalpy_kj_per_mol": 469}
{"bond": "C-H", "radicals_formed": "CC(=O)CCc1cc[c]c(C(C)(C)C)c1 + [H] (hydrogen atom)", "bond_dissociation_enthalpy_kj_per_mol": 466}
{"bond": "C-H", "radicals_formed": "[CH2]C(C)(C)c1cccc(CCC(C)=O)c1 + [H] (hydrogen atom)", "bond_dissociation_enthalpy_kj_per_mol": 429}
{"bond": "C-H", "radicals_formed": "CC(=O)CCc1[c]c(C(C)(C)C)ccc1 + [H] (hydrogen atom)", "bond_dissociation_enthalpy_kj_per_mol": 467}

## CC(=O)CCc1cccc(C(C)=O)c1

{"bond": "C-C", "radicals_formed": "[CH3] (methyl radical) + CC(=O)c1cccc(CC[C]=O)c1", "bond_dissociation_enthalpy_kj_per_mol": 357}
{"bond": "C-C", "radicals_formed": "C[C]=O (acetyl radical) + [CH2]Cc1cccc(C(C)=O)c1", "bond_dissociation_enthalpy_kj_per_mol": 355}
{"bond": "C-C", "radicals_formed": "[CH2]C(C)=O + [CH2]c1cccc(C(C)=O)c1", "bond_dissociation_enthalpy_kj_per_mol": 306}
{"bond": "C-C", "radicals_formed": "[CH2]CC(C)=O + CC(=O)c1c[c]ccc1", "bond_dissociation_enthalpy_kj_per_mol": 435}
{"bond": "C-C", "radicals_formed": "CC(=O)CCc1c[c]ccc1 + C[C]=O (acetyl radical)", "bond_dissociation_enthalpy_kj_per_mol": 411}
{"bond": "C-C", "radicals_formed": "CC(=O)CCc1cccc([C]=O)c1 + [CH3] (methyl radical)", "bond_dissociation_enthalpy_kj_per_mol": 356}
{"bond": "C-H", "radicals_formed": "[CH2]C(=O)CCc1cccc(C(C)=O)c1 + [H] (hydrogen atom)", "bond_dissociation_enthalpy_kj_per_mol": 403}
{"bond": "C-H", "radicals_formed": "CC(=O)[CH]Cc1cccc(C(C)=O)c1 + [H] (hydrogen atom)", "bond_dissociation_enthalpy_kj_per_mol": 385}
{"bond": "C-H", "radicals_formed": "CC(=O)C[CH]c1cccc(C(C)=O)c1 + [H] (hydrogen atom)", "bond_dissociation_enthalpy_kj_per_mol": 373}
{"bond": "C-H", "radicals_formed": "CC(=O)CCc1[c]ccc(C(C)=O)c1 + [H] (hydrogen atom)", "bond_dissociation_enthalpy_kj_per_mol": 470}
{"bond": "C-H", "radicals_formed": "CC(=O)CCc1c[c]cc(C(C)=O)c1 + [H] (hydrogen atom)", "bond_dissociation_enthalpy_kj_per_mol": 471}
{"bond": "C-H", "radicals_formed": "CC(=O)CCc1cc[c]c(C(C)=O)c1 + [H] (hydrogen atom)", "bond_dissociation_enthalpy_kj_per_mol": 469}
{"bond": "C-H", "radicals_formed": "[CH2]C(=O)c1cccc(CCC(C)=O)c1 + [H] (hydrogen atom)", "bond_dissociation_enthalpy_kj_per_mol": 404}
{"bond": "C-H", "radicals_formed": "CC(=O)CCc1[c]c(C(C)=O)ccc1 + [H] (hydrogen atom)", "bond_dissociation_enthalpy_kj_per_mol": 468}